Vibrations, calculated (isolated molecules, harmonic):

CS[C@@H]1[C@H](C(=O)O)[C@@H](SC)C[C@@H]1C, C9H16O2S2:

Harmonic vibrations (cm^-1): 41, 70, 88, 108, 117, 139, 150, 174, 185, 192, 209, 235, 255, 269, 291, 350, 381, 424, 450, 533, 607, 625, 683, 732, 740, 742, 800, 848, 854, 907, 937, 950, 977, 981, 985, 992, 1000, 1022, 1056, 1088, 1120, 1143, 1159, 1215, 1223, 1262, 1276, 1285, 1312, 1317, 1335, 1351, 1359, 1362, 1384, 1422, 1428, 1477, 1478, 1491, 1496, 1497, 1509, 1515, 1810, 3035, 3038, 3040, 3043, 3047, 3067, 3077, 3090, 3109, 3114, 3123, 3127, 3135, 3146, 3149, 3760
Zero-point energy: 152.3 kcal/mol
Entropy at 298.15 K (vibrations below 60 cm^-1 counted as 60): 512.6 J/(mol K)
Rotational constants (GHz): 0.871, 0.479, 0.396

CS[C@@H]1C[C@@H](C)C[C@@]2(C(C)(C)C)[C@H]1[C@@H]2C(F)F, C14H24F2S:

Harmonic vibrations (cm^-1): 44, 66, 84, 87, 111, 120, 149, 168, 178, 196, 225, 238, 248, 250, 269, 282, 295, 305, 326, 337, 372, 384, 404, 424, 434, 452, 487, 525, 548, 559, 629, 657, 691, 734, 754, 764, 845, 868, 890, 902, 922, 938, 948, 959, 971, 973, 977, 996, 1020, 1046, 1051, 1063, 1082, 1091, 1098, 1135, 1141, 1153, 1170, 1200, 1220, 1229, 1246, 1251, 1273, 1278, 1304, 1312, 1329, 1350, 1355, 1367, 1379, 1381, 1402, 1403, 1408, 1414, 1433, 1475, 1476, 1480, 1491, 1493, 1496, 1497, 1501, 1502, 1505, 1512, 1517, 1531, 1546, 3028, 3030, 3032, 3037, 3042, 3042, 3045, 3048, 3085, 3089, 3103, 3105, 3106, 3108, 3109, 3113, 3122, 3123, 3126, 3132, 3146, 3146, 3148, 3177
Zero-point energy: 225.6 kcal/mol
Entropy at 298.15 K (vibrations below 60 cm^-1 counted as 60): 570.5 J/(mol K)
Rotational constants (GHz): 0.449, 0.403, 0.267